Tautomers (calculated, gas phase, 298.15 K, ±2 kJ/mol)

tautomer A	tautomer B	ΔH (A to B) (kJ/mol)	ΔG (A to B) (kJ/mol)
NC(=O)C(CO)C(=O)NCCO	N=C(O)C(CO)C(=O)NCCO	63.9	59.2
NC(=O)C(CO)C(=O)NCCO	NC(O)=C(CO)C(=O)NCCO	57.2	52.0
NC(=O)C(CO)C(=O)NCCO	N=C(O)C(CO)C(O)=NCCO	112.5	111.3
NC(=O)C(CO)C(=O)NCCO	NC(O)=C(CO)C(O)=NCCO	112.5	109.8
COC(=O)CC(C)C[N+](=O)[O-]	COC(=O)CC(C)C=[N+]([O-])O	50.2	48.9
COC(=O)CC(C)C[N+](=O)[O-]	COC(O)=CC(C)C[N+](=O)[O-]	104.8	105.2
COC(=O)CC(C)C[N+](=O)[O-]	COC(O)=CC(C)C=[N+]([O-])O	167.6	165.6
CS(=O)(=O)CNC(=O)OCC(N)=O	CS(=O)(=O)CN=C(O)OC=C(N)O	167.4	168.0
CS(=O)(=O)CNC(=O)OCC(N)=O	CS(=O)(=O)CNC(=O)OCC(=N)O	47.7	45.9
CS(=O)(=O)CNC(=O)OCC(N)=O	CS(=O)(=O)CNC(=O)OC=C(N)O	98.7	97.5
CS(=O)(=O)CNC(=O)OCC(N)=O	CS(=O)(=O)CN=C(O)OCC(=N)O	108.2	112.9
CC(=O)ON(C(=O)O)C1CO1	C=C(O)ON(C(=O)O)C1CO1	90.5	97.9
CC(NC(=O)CBr)n1nnnc1C(=O)OC(C#N)S(C)(=O)=O	CC(NC(O)=CBr)n1nnnc1C(=O)OC(C#N)S(C)(=O)=O	92.3	94.4
CC(NC(=O)CBr)n1nnnc1C(=O)OC(C#N)S(C)(=O)=O	CC(N=C(O)CBr)n1nnnc1C(=O)OC(C#N)S(C)(=O)=O	75.9	76.5
COC(=O)c1ccc2c(S)c[nH]c2c1	COC(O)=C1C=CC2=C(C1)N=CC2=S	276.6	274.0
COC(=O)c1ccc2c(S)c[nH]c2c1	COC(=O)C1C=CC2=C(S)C=NC2=C1	149.6	145.9
COC(=O)c1ccc2c(S)c[nH]c2c1	COC(=O)C1=CC2=NCC(=S)C2C=C1	174.7	175.5
COC(=O)c1ccc2c(S)c[nH]c2c1	COC(O)=c1ccc2c(c1)N=CC=2S	179.6	177.9